**Calculated conformers (isolated molecules, atoms numbered as in the SMILES, hydrogens last, ±0.1 kcal/mol)**

**CN(C)c1cccc(C(=O)NCS(C)(=O)=O)c1**

conformer	shape	ΔE (kcal/mol)
1	C1-N2-C4-C5 18°; C7-C8-C9-O10 -160°; C8-C9-N11-C12 176°; C9-N11-C12-S13 -96°; N11-C12-S13-C14 67°	0.00
2	C1-N2-C4-C5 -16°; C7-C8-C9-O10 156°; C8-C9-N11-C12 175°; C9-N11-C12-S13 -97°; N11-C12-S13-C14 67°	0.04
3	C1-N2-C4-C5 165°; C7-C8-C9-O10 153°; C8-C9-N11-C12 173°; C9-N11-C12-S13 -98°; N11-C12-S13-C14 67°	0.08
4	C1-N2-C4-C5 17°; C7-C8-C9-O10 31°; C8-C9-N11-C12 -170°; C9-N11-C12-S13 97°; N11-C12-S13-C14 -70°	0.44
5	C1-N2-C4-C5 18°; C7-C8-C9-O10 24°; C8-C9-N11-C12 175°; C9-N11-C12-S13 -96°; N11-C12-S13-C14 68°	0.60

**CNC(=O)c1cccc(C#N)c1**

conformer	shape	ΔE (kcal/mol)
1	C1-N2-C3-O4 4°; N2-C3-C5-C6 159°	0.00
2	C1-N2-C3-O4 4°; N2-C3-C5-C6 -22°	0.41
3	C1-N2-C3-O4 -162°; N2-C3-C5-C6 -144°	4.15
4	C1-N2-C3-O4 160°; N2-C3-C5-C6 -41°	4.55

**CNC(=O)c1cccc(Cc2ccccc2)c1**

conformer	shape	ΔE (kcal/mol)
1	C1-N2-C3-O4 4°; N2-C3-C5-C6 158°; C8-C9-C10-C11 -129°; C9-C10-C11-C12 66°	0.00
2	C1-N2-C3-O4 -5°; N2-C3-C5-C6 23°; C8-C9-C10-C11 57°; C9-C10-C11-C12 -112°	0.31
3	C1-N2-C3-O4 -4°; N2-C3-C5-C6 -160°; C8-C9-C10-C11 -127°; C9-C10-C11-C12 -115°	0.44
4	C1-N2-C3-O4 4°; N2-C3-C5-C6 -22°; C8-C9-C10-C11 80°; C9-C10-C11-C12 -99°	0.52
5	C1-N2-C3-O4 4°; N2-C3-C5-C6 -25°; C8-C9-C10-C11 106°; C9-C10-C11-C12 -69°	0.55

**CNC(=O)c1cccc(F)c1**

conformer	shape	ΔE (kcal/mol)
1	C1-N2-C3-O4 -4°; N2-C3-C5-C6 22°	0.00
2	C1-N2-C3-O4 -160°; N2-C3-C5-C6 -143°	4.28